# Deprotonation enthalpies, calculated (gas phase, 298.15 K, ±0.5 kcal/mol)

## CPCCO

ion formed	atom	deprotonation enthalpy (kcal/mol)
CPCC[O-]	O	370.1

## CC(S)CC[N+](=O)[O-]

ion formed	atom	deprotonation enthalpy (kcal/mol)
CC([S-])CC[N+](=O)[O-]	S	341.2
CC(S)C[CH-][N+](=O)[O-]	C	350.6

## CC(C)(C)CC(=O)F

ion formed	atom	deprotonation enthalpy (kcal/mol)
CC(C)(C)[CH-]C(=O)F	C	360.7

## Fc1cc(F)c(S)cn1

ion formed	atom	deprotonation enthalpy (kcal/mol)
Fc1cc(F)c([S-])cn1	S	328.8

## O=NC(S)CCCO

ion formed	atom	deprotonation enthalpy (kcal/mol)
O=NC([S-])CCCO	S	330.7